Reaction enthalpies from bond strengths, calculated (isolated molecules, 298.15 K, bond dissociation enthalpies in kJ/mol, from a machine-learned potential, ±1.9 kJ/mol)

CC=CC(C)(C)C + hydrogen bromide, Br -> CC(C)(C)C=CBr + methane, C: ΔH 13.4 kJ/mol
  broken: C-C in CC=CC(C)(C)C 421.9, Br-H in hydrogen bromide, Br 364.7
  formed: C-Br in CC(C)(C)C=CBr 335.2, C-H in methane, C 438.0